Conformers (computed, gas phase, atoms numbered as in the SMILES, hydrogens last, ±0.004 eV)

CP(C)/N=C\C=C/c1ccc(C(F)(F)F)cc1

conformer: shape, ΔE (eV)
1: C1-P2-N4-C5 -71°; N4-C5-C6-C7 163°; C6-C7-C8-C9 -34°; C10-C11-C12-F13 161°, 0.000
2: C1-P2-N4-C5 70°; N4-C5-C6-C7 -164°; C6-C7-C8-C9 36°; C10-C11-C12-F13 123°, 0.000
3: C1-P2-N4-C5 -71°; N4-C5-C6-C7 166°; C6-C7-C8-C9 145°; C10-C11-C12-F13 24°, 0.001
4: C1-P2-N4-C5 -171°; N4-C5-C6-C7 163°; C6-C7-C8-C9 147°; C10-C11-C12-F13 3°, 0.001

CP(C)C(=S)CCl

1: C1-P2-C4-S5 30°; P2-C4-C6-Cl7 -43°, 0.000
2: C1-P2-C4-S5 136°; P2-C4-C6-Cl7 95°, 0.013
3: C1-P2-C4-S5 5°; P2-C4-C6-Cl7 25°, 0.065

CC(=O)Oc1ccc(CC#N)cc1

1: C1-C2-O4-C5 -180°; C2-O4-C5-C6 -91°; C7-C8-C9-C10 -74°, 0.000
2: C1-C2-O4-C5 -180°; C2-O4-C5-C6 -59°; C7-C8-C9-C10 96°, 0.006
3: C1-C2-O4-C5 0°; C2-O4-C5-C6 91°; C7-C8-C9-C10 -90°, 0.174
4: C1-C2-O4-C5 1°; C2-O4-C5-C6 91°; C7-C8-C9-C10 90°, 0.189